# Calculated effects of one substituent (isolated molecules, 298.15 K, ±2 kJ/mol)

## Bond dissociation enthalpy

substituent: molecule | product | bond dissociation enthalpy (kJ/mol)
2-furyl: OCCNC(=S)Nc1ccco1 | OCCN[C]=S + [NH]c1ccco1 | 277.5
4-aminophenyl: Nc1ccc(NC(=S)NCCO)cc1 | [NH]c1ccc(N)cc1 + OCCN[C]=S | 317.4
phenyl: OCCNC(=S)Nc1ccccc1 | OCCN[C]=S + [NH]c1ccccc1 | 325.5
cyanomethyl: N#CCNC(=S)NCCO | N#CC[NH] + OCCN[C]=S | 382.7
benzyl: OCCNC(=S)NCc1ccccc1 | OCCN[C]=S + [NH]Cc1ccccc1 | 388.2
H: NC(=S)NCCO | [NH2] + OCCN[C]=S | 388.3
formyl: O=CNC(=S)NCCO | [NH]C=O + OCCN[C]=S | 421.2

trifluoromethyl: O=CN(CCC(=O)O)CC(F)(F)F | O=[C]N(CCC(=O)O)CC(F)(F)F + [H] | 389.7
methylsulfinyl: CS(=O)CN(C=O)CCC(=O)O | CS(=O)CN([C]=O)CCC(=O)O + [H] | 395.2
2-hydroxyethyl: O=CN(CCCO)CCC(=O)O | O=[C]N(CCCO)CCC(=O)O + [H] | 395.7
4-chlorophenyl: O=CN(CCC(=O)O)Cc1ccc(Cl)cc1 | O=[C]N(CCC(=O)O)Cc1ccc(Cl)cc1 + [H] | 395.8
H: CN(C=O)CCC(=O)O | CN([C]=O)CCC(=O)O + [H] | 396.5
silyl: O=CN(C[SiH3])CCC(=O)O | O=[C]N(C[SiH3])CCC(=O)O + [H] | 396.6
carbamoyl: NC(=O)CN(C=O)CCC(=O)O | NC(=O)CN([C]=O)CCC(=O)O + [H] | 403.2

## Deprotonation enthalpy

substituent: molecule | product | deprotonation enthalpy (kJ/mol)
carboxy: CC(CC(=O)O)C(N)=O | C[C-](CC(=O)O)C(N)=O | 1481.7
methylsulfonyl: CC(CS(C)(=O)=O)C(N)=O | C[C-](CS(C)(=O)=O)C(N)=O | 1486.5
nitro: CC(C[N+](=O)[O-])C(N)=O | C[C-](C[N+](=O)[O-])C(N)=O | 1497.2
carbamoyl: CC(CC(N)=O)C(N)=O | C[C-](CC(N)=O)C(N)=O | 1513.4
cyano: CC(CC#N)C(N)=O | C[C-](CC#N)C(N)=O | 1518.5
acetamido: CC(=O)NCC(C)C(N)=O | CC(=O)NC[C-](C)C(N)=O | 1522.3
fluoro: CC(CF)C(N)=O | C[C-](CF)C(N)=O | 1523.5
trifluoromethyl: CC(CC(F)(F)F)C(N)=O | C[C-](CC(F)(F)F)C(N)=O | 1528.4
formyl: CC(CC=O)C(N)=O | C[C-](CC=O)C(N)=O | 1531.2
hydroxymethyl: CC(CCO)C(N)=O | C[C-](CCO)C(N)=O | 1531.4
acetyl: CC(=O)CC(C)C(N)=O | CC(=O)C[C-](C)C(N)=O | 1533.9
methylthio: CSCC(C)C(N)=O | CSC[C-](C)C(N)=O | 1534.3
mercapto: CC(CS)C(N)=O | C[C-](CS)C(N)=O | 1536.9
hydroxy: CC(CO)C(N)=O | C[C-](CO)C(N)=O | 1542.6
methoxycarbonyl: COC(=O)CC(C)C(N)=O | COC(=O)C[C-](C)C(N)=O | 1551.2
methoxy: COCC(C)C(N)=O | COC[C-](C)C(N)=O | 1551.8
phenyl: CC(Cc1ccccc1)C(N)=O | C[C-](Cc1ccccc1)C(N)=O | 1554.1
ethynyl: C#CCC(C)C(N)=O | C#CC[C-](C)C(N)=O | 1555.4
tert-butyl: CC(CC(C)(C)C)C(N)=O | C[C-](CC(C)(C)C)C(N)=O | 1557.5
benzyl: CC(CCc1ccccc1)C(N)=O | C[C-](CCc1ccccc1)C(N)=O | 1558.3
vinyl: C=CCC(C)C(N)=O | C=CC[C-](C)C(N)=O | 1561.3
dimethylamino: CC(CN(C)C)C(N)=O | C[C-](CN(C)C)C(N)=O | 1561.7
aminomethyl: CC(CCN)C(N)=O | C[C-](CCN)C(N)=O | 1564.7
cyclopropyl: CC(CC1CC1)C(N)=O | C[C-](CC1CC1)C(N)=O | 1567.6
isopropyl: CC(C)CC(C)C(N)=O | C[C-](CC(C)C)C(N)=O | 1567.9
amino: CC(CN)C(N)=O | C[C-](CN)C(N)=O | 1569.6
ethyl: CCCC(C)C(N)=O | CCC[C-](C)C(N)=O | 1574.3
methyl: CCC(C)C(N)=O | CC[C-](C)C(N)=O | 1577.5
H: CC(C)C(N)=O | C[C-](C)C(N)=O | 1579.9